Reaction enthalpies from bond strengths, computed (gas phase, 298.15 K, bond dissociation enthalpies in kJ/mol, ±3 kJ/mol)

CC(CF)(CS(N)(=O)=O)n1nnnc1[N+](=O)[O-] + C -> CC + NS(=O)(=O)CC(CF)n1nnnc1[N+](=O)[O-]: ΔH 6.1 kJ/mol
  broken: C-C in CC(CF)(CS(N)(=O)=O)n1nnnc1[N+](=O)[O-] 354.0, C-H in C 438.0
  formed: C-C in CC 376.5, C-H in NS(=O)(=O)CC(CF)n1nnnc1[N+](=O)[O-] 409.4